Calculated isomers of C7H9F3OS (isolated molecules, 298.15 K, ±0.9 kJ/mol):

isomer: ΔH relative to the lowest isomer listed (kJ/mol)
- CSCC(=O)/C=C/CC(F)(F)F: 0.0
- CSCC(=O)/C=C\CC(F)(F)F: 2.6